## Bonds broken and formed (calculated, isolated molecules, 298.15 K, bond dissociation enthalpies in kJ/mol, ±2 kJ/mol)

C=C(S)COC=CS(C)=O + C -> COC=CS(C)=O + C=C(C)S; broken O-C in C=C(S)COC=CS(C)=O 221.8, C-H in C 438.0; formed O-C in COC=CS(C)=O 268.2, C-H in C=C(C)S 374.4; ΔH 659.8 - 642.6 = 17.2 kJ/mol